**Effects of one substituent (calculated, isolated molecules, 298.15 K, from a machine-learned potential, ±3 kJ/mol)**

**Bond dissociation enthalpy**

| substituent | molecule | product | bond dissociation enthalpy (kJ/mol) |
| --- | --- | --- | --- |
| methoxy | COc1ccc(N(C)C)[nH]1 | COc1c[c]c(N(C)C)[nH]1 + [H] | 498 |
| acetyl | CC(=O)c1ccc(N(C)C)[nH]1 | CC(=O)c1c[c]c(N(C)C)[nH]1 + [H] | 499 |
| aminomethyl | CN(C)c1ccc(CN)[nH]1 | CN(C)c1[c]cc(CN)[nH]1 + [H] | 499 |
| H | CN(C)c1ccc[nH]1 | CN(C)c1[c]cc[nH]1 + [H] | 500 |
| fluoro | CN(C)c1ccc(F)[nH]1 | CN(C)c1[c]cc(F)[nH]1 + [H] | 500 |

| substituent | molecule | product | bond dissociation enthalpy (kJ/mol) |
| --- | --- | --- | --- |
| methoxy | COC(NC(=O)c1ccccc1)[N+](=O)[O-] | COC(NC(=O)c1cc[c]cc1)[N+](=O)[O-] + [H] | 473 |
| amino | NC(NC(=O)c1ccccc1)[N+](=O)[O-] | NC(NC(=O)c1cc[c]cc1)[N+](=O)[O-] + [H] | 473 |
| formyl | O=CC(NC(=O)c1ccccc1)[N+](=O)[O-] | O=CC(NC(=O)c1cc[c]cc1)[N+](=O)[O-] + [H] | 473 |
| hydroxy | O=C(NC(O)[N+](=O)[O-])c1ccccc1 | O=C(NC(O)[N+](=O)[O-])c1cc[c]cc1 + [H] | 473 |
| fluoro | O=C(NC(F)[N+](=O)[O-])c1ccccc1 | O=C(NC(F)[N+](=O)[O-])c1cc[c]cc1 + [H] | 473 |

**Deprotonation enthalpy**

| substituent | molecule | product | deprotonation enthalpy (kJ/mol) |
| --- | --- | --- | --- |
| carbamoyl | Cc1ccc(C(N)(O)CC(N)=O)cc1 | Cc1ccc(C(N)([O-])CC(N)=O)cc1 | 1462 |
| isopropyl | Cc1ccc(C(N)(O)CC(C)C)cc1 | Cc1ccc(C(N)([O-])CC(C)C)cc1 | 1509 |
| 4-aminophenyl | Cc1ccc(C(N)(O)Cc2ccc(N)cc2)cc1 | Cc1ccc(C(N)([O-])Cc2ccc(N)cc2)cc1 | 1512 |
| cyclobutyl | Cc1ccc(C(N)(O)CC2CCC2)cc1 | Cc1ccc(C(N)([O-])CC2CCC2)cc1 | 1513 |
| ethyl | CCCC(N)(O)c1ccc(C)cc1 | CCCC(N)([O-])c1ccc(C)cc1 | 1517 |